**Bonds broken and formed (computed, gas phase, 298.15 K, bond dissociation enthalpies in kcal/mol, from a machine-learned potential, ±0.5 kcal/mol)**

CS(=O)(=O)C(O)CC(F)(F)F + [H][H] → FC(F)F + CC(O)S(C)(=O)=O
Broken: C-C in CS(=O)(=O)C(O)CC(F)(F)F 97.5, H-H in [H][H] 104.1
Formed: C-H in FC(F)F 106.6, C-H in CC(O)S(C)(=O)=O 101.6
ΔH = 201.6 - 208.2 = -6.6 kcal/mol

C#Cc1nc(F)co1 + N → NF + C#Cc1ncco1
Broken: F-C in C#Cc1nc(F)co1 129.1, N-H in N 107.2
Formed: F-N in NF 69.7, C-H in C#Cc1ncco1 119.2
ΔH = 236.3 - 188.9 = 47.4 kcal/mol